# Conformers, calculated (gas phase, atoms numbered as in the SMILES, hydrogens last, machine-learned potential, ±0.1 kcal/mol)

## O[C@@H](C[C@@H]1CO1)[C@H](O)OC(F)(F)F

conformer: shape | energy above the lowest (kcal/mol)
- 1: H14-O1-C2-C3 35°; O1-C2-C3-C4 -69°; C2-C3-C4-C5 131°; O1-C2-C7-O8 47°; C2-C7-O8-H22 -41°; hydrogen bond O1-H···O6 1.98 Å; hydrogen bond O8-H···O1 2.09 Å | 0.00
- 2: H14-O1-C2-C3 -178°; O1-C2-C3-C4 59°; C2-C3-C4-C5 146°; O1-C2-C7-O8 175°; C2-C7-O8-H22 162° | 0.47
- 3: H14-O1-C2-C3 -54°; O1-C2-C3-C4 -180°; C2-C3-C4-C5 132°; O1-C2-C7-O8 51°; C2-C7-O8-H22 -37°; hydrogen bond O8-H···O1 2.16 Å | 1.02
- 4: H14-O1-C2-C3 -53°; O1-C2-C3-C4 -178°; C2-C3-C4-C5 -102°; O1-C2-C7-O8 52°; C2-C7-O8-H22 -39°; hydrogen bond O8-H···O1 2.18 Å | 1.57
- 5: H14-O1-C2-C3 35°; O1-C2-C3-C4 -69°; C2-C3-C4-C5 132°; O1-C2-C7-O8 -75°; C2-C7-O8-H22 165°; hydrogen bond O1-H···O6 2.00 Å | 1.62

## O[C@H](C[C@H]1CO1)[C@H](O)c1cccs1

- 1: H14-O1-C2-C3 170°; O1-C2-C3-C4 -57°; C2-C3-C4-C5 -149°; O1-C2-C7-O8 -55°; C2-C7-O8-H22 180°; hydrogen bond O1-H···O8 2.15 Å | 0.00
- 2: H14-O1-C2-C3 -40°; O1-C2-C3-C4 69°; C2-C3-C4-C5 -131°; O1-C2-C7-O8 -53°; C2-C7-O8-H22 43°; hydrogen bond O1-H···O6 1.99 Å; hydrogen bond O8-H···O1 2.11 Å | 0.30
- 3: H14-O1-C2-C3 169°; O1-C2-C3-C4 -57°; C2-C3-C4-C5 -144°; O1-C2-C7-O8 -55°; C2-C7-O8-H22 178°; hydrogen bond O1-H···O8 2.14 Å | 0.93
- 4: H14-O1-C2-C3 -36°; O1-C2-C3-C4 70°; C2-C3-C4-C5 -131°; O1-C2-C7-O8 -167°; C2-C7-O8-H22 175°; hydrogen bond O1-H···O6 2.01 Å | 2.00
- 5: H14-O1-C2-C3 99°; O1-C2-C3-C4 -59°; C2-C3-C4-C5 -146°; O1-C2-C7-O8 45°; C2-C7-O8-H22 81°; hydrogen bond O1-H···O8 2.09 Å; hydrogen bond O8-H···O6 1.90 Å | 2.02

## O[C@H](C[C@@H]1CO1)[C@H](O)c1cccs1

- 1: H14-O1-C2-C3 39°; O1-C2-C3-C4 -68°; C2-C3-C4-C5 125°; O1-C2-C7-O8 -54°; C2-C7-O8-H22 42°; hydrogen bond O1-H···O6 1.99 Å; hydrogen bond O8-H···O1 2.16 Å | 0.00
- 2: H14-O1-C2-C3 174°; O1-C2-C3-C4 64°; C2-C3-C4-C5 144°; O1-C2-C7-O8 -56°; C2-C7-O8-H22 -177° | 0.78
- 3: H14-O1-C2-C3 167°; O1-C2-C3-C4 63°; C2-C3-C4-C5 144°; O1-C2-C7-O8 -50°; C2-C7-O8-H22 -93°; hydrogen bond O1-H···O8 2.17 Å | 1.56
- 4: H14-O1-C2-C3 -42°; O1-C2-C3-C4 65°; C2-C3-C4-C5 27°; O1-C2-C7-O8 -167°; C2-C7-O8-H22 177°; hydrogen bond O1-H···O6 1.94 Å | 1.60
- 5: H14-O1-C2-C3 172°; O1-C2-C3-C4 -60°; C2-C3-C4-C5 -107°; O1-C2-C7-O8 -54°; C2-C7-O8-H22 -176°; hydrogen bond O1-H···O8 2.15 Å | 2.30

## O[C@@H](C[C@@H]1CO1)[C@H](O)c1cccs1

- 1: H14-O1-C2-C3 -178°; O1-C2-C3-C4 71°; C2-C3-C4-C5 148°; O1-C2-C7-O8 -173°; C2-C7-O8-H22 79°; hydrogen bond O8-H···O6 2.04 Å | 0.00
- 2: H14-O1-C2-C3 34°; O1-C2-C3-C4 -66°; C2-C3-C4-C5 132°; O1-C2-C7-O8 -58°; C2-C7-O8-H22 48°; hydrogen bond O1-H···O6 1.96 Å; hydrogen bond O8-H···O1 2.20 Å | 0.05
- 3: H14-O1-C2-C3 -95°; O1-C2-C3-C4 49°; C2-C3-C4-C5 143°; O1-C2-C7-O8 -51°; C2-C7-O8-H22 -68°; hydrogen bond O1-H···O8 2.16 Å; hydrogen bond O8-H···O6 1.84 Å | 0.75
- 4: H14-O1-C2-C3 36°; O1-C2-C3-C4 -68°; C2-C3-C4-C5 131°; O1-C2-C7-O8 55°; C2-C7-O8-H22 -47°; hydrogen bond O1-H···O6 1.98 Å; hydrogen bond O8-H···O1 2.17 Å | 1.22
- 5: H14-O1-C2-C3 -95°; O1-C2-C3-C4 45°; C2-C3-C4-C5 139°; O1-C2-C7-O8 -52°; C2-C7-O8-H22 -62°; hydrogen bond O1-H···O8 2.19 Å; hydrogen bond O8-H···O6 1.82 Å | 1.32

## O[C@H](CCCl)[C@H](O)c1ccc(F)cc1

- 1: H15-O1-C2-C3 172°; O1-C2-C3-C4 60°; C2-C3-C4-Cl5 68°; O1-C2-C6-O7 -57°; C2-C6-O7-H22 179°; hydrogen bond O1-H···O7 2.19 Å | 0.00
- 2: H15-O1-C2-C3 -168°; O1-C2-C3-C4 60°; C2-C3-C4-Cl5 64°; O1-C2-C6-O7 54°; C2-C6-O7-H22 -38°; hydrogen bond O7-H···O1 2.20 Å | 0.70
- 3: H15-O1-C2-C3 -57°; O1-C2-C3-C4 83°; C2-C3-C4-Cl5 -63°; O1-C2-C6-O7 -53°; C2-C6-O7-H22 42°; hydrogen bond O7-H···O1 2.08 Å | 1.03
- 4: H15-O1-C2-C3 172°; O1-C2-C3-C4 -45°; C2-C3-C4-Cl5 -77°; O1-C2-C6-O7 -54°; C2-C6-O7-H22 175°; hydrogen bond O1-H···O7 2.12 Å | 1.14
- 5: H15-O1-C2-C3 75°; O1-C2-C3-C4 59°; C2-C3-C4-Cl5 67°; O1-C2-C6-O7 55°; C2-C6-O7-H22 -171°; hydrogen bond O1-H···O7 2.20 Å | 1.80

## O[C@@H](CCCl)[C@H](O)c1ccc(F)cc1

- 1: H15-O1-C2-C3 50°; O1-C2-C3-C4 -84°; C2-C3-C4-Cl5 62°; O1-C2-C6-O7 -62°; C2-C6-O7-H22 49°; hydrogen bond O7-H···O1 2.24 Å | 0.00
- 2: H15-O1-C2-C3 157°; O1-C2-C3-C4 -61°; C2-C3-C4-Cl5 -65°; O1-C2-C6-O7 -55°; C2-C6-O7-H22 44°; hydrogen bond O7-H···O1 2.24 Å | 0.21
- 3: H15-O1-C2-C3 172°; O1-C2-C3-C4 -60°; C2-C3-C4-Cl5 -66°; O1-C2-C6-O7 -179°; C2-C6-O7-H22 -175° | 0.59
- 4: H15-O1-C2-C3 177°; O1-C2-C3-C4 -62°; C2-C3-C4-Cl5 -178°; O1-C2-C6-O7 179°; C2-C6-O7-H22 -178° | 1.22
- 5: H15-O1-C2-C3 -178°; O1-C2-C3-C4 177°; C2-C3-C4-Cl5 57°; O1-C2-C6-O7 52°; C2-C6-O7-H22 -171° | 1.33